Tautomeric equilibria, calculated (gas phase, 298.15 K, ±0.5 kcal/mol)

tautomer A,tautomer B,ΔH (A to B) (kcal/mol),ΔG (A to B) (kcal/mol),B at equilibrium (%)
C=C(C)CC(O)=NCCCl,C=C(C)CC(=O)NCCCl,-15.1,-15.3,>99
C=C(C)C=C(O)NCCCl,C=C(C)CC(=O)NCCCl,-22.2,-22.6,>99